Bonds broken and formed (calculated, gas phase, 298.15 K, bond dissociation enthalpies in kJ/mol, ±1.9 kJ/mol)

COC(=O)C1(O)CCC1 + ammonia, N → methylamine, CN + O=C(O)C1(O)CCC1; broken C-O in COC(=O)C1(O)CCC1 374.6, N-H in ammonia, N 448.6; formed C-N in methylamine, CN 352.4, O-H in O=C(O)C1(O)CCC1 457.0; ΔH 823.2 - 809.4 = 13.8 kJ/mol

SC#CCS + ammonia, N → NS + CC#CS; broken S-C in SC#CCS 249.7, N-H in ammonia, N 448.6; formed S-N in NS 278.6, C-H in CC#CS 373.4; ΔH 698.3 - 652.0 = 46.3 kJ/mol